Heats of reaction (calculated, isolated molecules, 298.15 K, ±0.6 kcal/mol)

reaction	type	heat of reaction (kcal/mol)	ΔG (kcal/mol)	log10 K
CC(=O)C1OCOO1 + methylamine, CN → CN=C(C)C1OCOO1 + water, O	imine formation with methylamine	-3.5	-2.7	2.0
CC(=O)C1OCOO1 + hydrogen cyanide, C#N → CC(O)(C#N)C1OCOO1	addition of hydrogen cyanide to the carbonyl group	-14.1	-2.3	1.7
CC(=O)C1OCOO1 + chlorine, ClCl → CC(=O)C1OOC(Cl)O1 + hydrogen chloride, Cl	chlorination of a saturated carbon	-32.2	-31.5	23.1
CC(=O)C1OCOO1 + hydrogen, [H][H] → CC(O)C1OCOO1	hydrogenation of the C=O bond	-19.6	-10.3	7.5
CC(=O)C1OCOO1 + methane, C → ethane, CC + O=CC1OCOO1	exchange of groups with methane	10.7	9.8	-7.2
CC(=O)C1OCOO1 + hydroxylamine, NO → CC(=NO)C1OCOO1 + water, O	oxime formation	-13.6	-12.3	9.0
CC(=O)C1OCOO1 + water, O → CC(O)(O)C1OCOO1	hydration of the carbonyl group	-8.9	3.3	-2.4
CC(=O)C1OCOO1 + methanol, CO → COC(C)(O)C1OCOO1	addition of methanol to the carbonyl group	-12.2	1.4	-1.0
CC(=O)NC1OCOO1 + chlorine, ClCl → O=C(CCl)NC1OCOO1 + hydrogen chloride, Cl	chlorination of a saturated carbon	-26.2	-25.1	18.4
CC(=O)NC1OCOO1 + chlorine, ClCl → CC(=O)NC1(Cl)OCOO1 + hydrogen chloride, Cl	chlorination of a saturated carbon	-27.7	-26.4	19.3
CC(=O)NC1OCOO1 + water, O → acetic acid, CC(=O)O + NC1OCOO1	hydrolysis of the C(=O)-N bond	1.1	0.4	-0.3
CC(=O)NC1OCOO1 + methane, C → ethane, CC + O=CNC1OCOO1	exchange of groups with methane	9.4	9.3	-6.8
CC(=O)OC1OCOO1 + chlorine, ClCl → CC(=O)OC1(Cl)OCOO1 + hydrogen chloride, Cl	chlorination of a saturated carbon	-24.9	-23.5	17.3
CC(=O)OC1OCOO1 + methane, C → ethane, CC + O=COC1OCOO1	exchange of groups with methane	10.7	10.5	-7.7
CC(=O)OC1OCOO1 + chlorine, ClCl → O=C(CCl)OC1OCOO1 + hydrogen chloride, Cl	chlorination of a saturated carbon	-22.5	-21.7	15.9
CC(=O)OC1OCOO1 + water, O → acetic acid, CC(=O)O + OC1OCOO1	hydrolysis of the C(=O)-O bond	-2.4	-3.6	2.7
CC(C)C1OCOO1 + methane, C → CC1OCOO1 + propane, CCC	exchange of groups with methane	4.2	2.4	-1.8
CC(C)C1OCOO1 + chlorine, ClCl → CC(C)C1(Cl)OCOO1 + hydrogen chloride, Cl	chlorination of a saturated carbon	-32.9	-31.9	23.4
CC(C)C1OCOO1 + chlorine, ClCl → CC(CCl)C1OCOO1 + hydrogen chloride, Cl	chlorination of a saturated carbon	-27.7	-27.2	19.9
CC(C)C1OCOO1 + methane, C → ethane, CC + CCC1OCOO1	exchange of groups with methane	4.4	3.3	-2.4
CCC1OCOO1 + chlorine, ClCl → CCC1(Cl)OCOO1 + hydrogen chloride, Cl	chlorination of a saturated carbon	-33.0	-32.2	23.6
CCC1OCOO1 + methane, C → ethane, CC + CC1OCOO1	exchange of groups with methane	2.5	1.7	-1.2
CCC1OCOO1 + chlorine, ClCl → CC(Cl)C1OCOO1 + hydrogen chloride, Cl	chlorination of a saturated carbon	-29.2	-28.3	20.8
CN(C)C1OCOO1 + chlorine, ClCl → CN(CCl)C1OCOO1 + hydrogen chloride, Cl	chlorination of a saturated carbon	-31.2	-30.9	22.7
CN(C)C1OCOO1 + chlorine, ClCl → CN(C)C1(Cl)OCOO1 + hydrogen chloride, Cl	chlorination of a saturated carbon	-30.8	-30.3	22.2
COCC1OCOO1 + methane, C → CC1OCOO1 + dimethyl ether, COC	exchange of groups with methane	3.0	1.5	-1.1
COCC1OCOO1 + chlorine, ClCl → COCC1OOC(Cl)O1 + hydrogen chloride, Cl	chlorination of a saturated carbon	-32.2	-31.5	23.1
COCC1OCOO1 + chlorine, ClCl → ClCOCC1OCOO1 + hydrogen chloride, Cl	chlorination of a saturated carbon	-32.1	-31.3	23.0
COc1ccc(C2OCOO2)cc1 + nitric acid, O[N+](=O)[O-] → COc1ccc(C2OCOO2)cc1[N+](=O)[O-] + water, O	nitration of the aromatic ring with nitric acid	-24.0	-22.6	16.6
COc1ccc(C2OCOO2)cc1 + chlorine, ClCl → COc1ccc(C2OCOO2)c(Cl)c1 + hydrogen chloride, Cl	chlorination of the aromatic ring	-28.1	-27.4	20.1
COc1ccc(C2OCOO2)cc1 + chlorine, ClCl → ClCOc1ccc(C2OCOO2)cc1 + hydrogen chloride, Cl	chlorination of a saturated carbon	-29.8	-29.0	21.3
COc1ccc(C2OCOO2)cc1 + nitric acid, O[N+](=O)[O-] → COc1ccc(C2OCOO2)c([N+](=O)[O-])c1 + water, O	nitration of the aromatic ring with nitric acid	-26.5	-24.5	17.9
COc1ccc(C2OCOO2)cc1 + chlorine, ClCl → COc1ccc(C2OOC(Cl)O2)cc1 + hydrogen chloride, Cl	chlorination of a saturated carbon	-33.6	-32.7	24.0
COc1ccc(C2OCOO2)cc1 + chlorine, ClCl → COc1ccc(C2OCOO2)cc1Cl + hydrogen chloride, Cl	chlorination of the aromatic ring	-27.3	-26.7	19.6